**Computed tautomers (gas phase, 298.15 K, ±1.2 to 3 kJ/mol)**

tautomer A                    tautomer B                    ΔH (A to B) (kJ/mol)  ΔG (A to B) (kJ/mol)  B at equilibrium (%)
CC(O)=NC(C)(C)CN              CC(=O)NC(C)(C)CN              -48                   -53                   >99
C=C(O)NC(C)(C)CN              CC(=O)NC(C)(C)CN              -105                  -110                  >99
O=C1OCCC1=C(O)O               O=C(O)C1CCOC1=O               -41                   -40                   >99
O=C(O)C1=C(O)OCC1             O=C(O)C1CCOC1=O               -39                   -39                   >99
CC(CCCO)OC(O)=CCl             CC(CCCO)OC(=O)CCl             -97                   -100                  >99
NCc1cnc([N+](=O)[O-])[nH]1    NCc1c[nH]c([N+](=O)[O-])n1    3                     3                     27
O=NCc1cccs1                   ON=Cc1cccs1                   -79                   -77                   >99
CNC=[N+]([O-])O               CNC[N+](=O)[O-]               -48                   -46                   >99
OC=C(N=C(O)c1ccccc1)C(F)(F)F  O=CC(NC(=O)c1ccccc1)C(F)(F)F  -61                   -65                   >99
O=C(NC(=CO)C(F)(F)F)c1ccccc1  O=CC(NC(=O)c1ccccc1)C(F)(F)F  -7                    -10                   98
O=CC(N=C(O)c1ccccc1)C(F)(F)F  O=CC(NC(=O)c1ccccc1)C(F)(F)F  -50                   -51                   >99
CN(C)C(N)=C(O)NCCc1ccccc1     CN(C)C(N)C(=O)NCCc1ccccc1     -114                  -109                  >99
CN(C)C(N)C(O)=NCCc1ccccc1     CN(C)C(N)C(=O)NCCc1ccccc1     -49                   -50                   >99
CN(C)C(=N)C(O)NCCc1ccccc1     CN(C)C(N)C(=O)NCCc1ccccc1     -67                   -65                   >99